# Geometry and vibrations (computed, isolated molecules, Å, at the energy minimum)

## C=CCC[C@@H](CC=O)c1cccs1, C11H14OS

Harmonic vibrations (cm^-1): 29, 44, 58, 68, 88, 100, 135, 190, 197, 207, 280, 291, 384, 442, 458, 537, 573, 608, 641, 659, 707, 716, 742, 763, 809, 842, 870, 911, 916, 935, 949, 953, 981, 1022, 1057, 1063, 1085, 1102, 1108, 1140, 1208, 1212, 1222, 1266, 1294, 1302, 1318, 1332, 1354, 1379, 1394, 1409, 1419, 1451, 1459, 1483, 1488, 1500, 1581, 1694, 1779, 2927, 3016, 3020, 3026, 3048, 3060, 3071, 3091, 3136, 3145, 3206, 3223, 3233, 3255
Zero-point energy: 139.6 kcal/mol
Entropy at 298.15 K (vibrations below 60 cm^-1 counted as 60): 498.0 J/(mol K)
Rotational constants (GHz): 0.684, 0.557, 0.358

27
C=CCC[C@@H](CC=O)c1cccs1
C 1.874 0.974 -1.197
H -0.894 0.741 -1.159
C 0.830 0.745 3.343
C -1.221 -1.230 -0.360
O 2.337 -0.818 -2.731
H -1.450 -0.883 0.649
C -3.711 -1.258 -0.617
C 2.445 0.348 -2.439
H -0.651 -2.158 -0.261
C -0.350 -0.205 -1.081
C 1.180 -0.021 2.195
H 1.333 1.879 -1.490
H -2.393 -1.903 -2.103
H 1.043 0.449 4.358
H 3.011 1.035 -3.093
H -3.846 -0.853 0.378
H 1.505 -0.918 -0.286
C 0.988 0.041 -0.374
H -0.149 -0.550 -2.096
H -4.599 -1.461 -1.197
H -0.190 2.666 3.677
H 1.689 -0.972 2.231
C 0.799 0.563 1.019
C -2.493 -1.499 -1.100
C 0.186 1.902 3.018
S 0.000 2.062 1.321
H 2.726 1.325 -0.606

## C=CCC[C@@H]([SiH3])CC=O, C7H14OSi

Harmonic vibrations (cm^-1): 46, 74, 88, 119, 148, 154, 185, 231, 286, 313, 356, 406, 454, 581, 647, 650, 681, 703, 799, 863, 875, 898, 937, 941, 962, 965, 984, 987, 1021, 1047, 1071, 1104, 1120, 1200, 1234, 1248, 1280, 1318, 1333, 1361, 1372, 1391, 1415, 1449, 1460, 1491, 1501, 1694, 1775, 2220, 2241, 2266, 2935, 3000, 3006, 3026, 3035, 3041, 3070, 3077, 3132, 3144, 3235
Zero-point energy: 119.6 kcal/mol
Entropy at 298.15 K (vibrations below 60 cm^-1 counted as 60): 439.7 J/(mol K)
Rotational constants (GHz): 2.349, 0.775, 0.697

23
C=CCC[C@@H]([SiH3])CC=O
H -3.791 1.097 -1.059
H 2.000 0.484 -1.739
H -0.868 1.389 2.041
C 3.066 -0.022 0.009
H 2.198 1.779 -0.588
H -1.561 -1.104 0.912
C -3.147 0.498 -0.432
C 1.948 0.715 -0.669
H -1.593 -2.306 -0.363
C 0.559 0.421 -0.106
C -1.375 -1.256 -0.154
H -2.253 -0.505 -2.030
Si 0.432 0.736 1.759
H 0.482 -0.508 2.546
H -3.217 0.644 0.638
C 0.098 -0.993 -0.480
H -0.131 1.130 -0.572
H 0.716 -1.729 0.038
H 4.055 0.044 -0.476
O 2.933 -0.643 1.038
H 0.252 -1.148 -1.554
C -2.301 -0.391 -0.951
H 1.497 1.666 2.191